# Isomers, computed (gas phase, 298.15 K, ±1.4 kJ/mol)

## C7H16O2S

| isomer | relative enthalpy (kJ/mol) |
| --- | --- |
| CSCC(O)(O)C(C)(C)C | 0 |
| CC(C)C[C@@H](C)S(C)(=O)=O | 40 |
| CC(C)[C@@H](C)CS(C)(=O)=O | 48 |
| CO[C@@](O)(S)CC(C)(C)C | 65 |
| CO[C@@](O)(CSC)C(C)C | 65 |
| C[S@@](=O)[C@@H](O)CC(C)(C)C | 88 |
| CCC(CSC)(OC)OC | 116 |
| CCCC(OC)(OC)SC | 123 |

## C11H16O2

| isomer | relative enthalpy (kJ/mol) |
| --- | --- |
| C#CC/C=C/CO[C@@H](C=C)CCO | 0 |
| C#CC/C=C\CO[C@@H](C=C)CCO | 7 |